Computed positions (Å) and forces (kJ/mol/Å, ±0.9), distorted molecules. Atoms in the order of the SMILES, hydrogens last

# C=C/C=C(/[SiH3])C(=O)OC(F)(F)F

Energy above the relaxed shape: 65.9 kJ/mol

C1: at (2.744, -1.218, -2.145); force (-146.1, -81.8, 272.2)
C2: at (1.829, -1.124, -1.073); force (149.7, 647.6, -869.2)
C3: at (0.934, 0.094, -1.215); force (37.5, -157.3, 117.5)
C4: at (-0.052, 0.433, -0.350); force (-11.2, 23.3, -9.9)
Si5: at (-1.087, 1.960, -0.674); force (-0.3, -3.9, 4.0)
C6: at (-0.327, -0.391, 0.843); force (-1.4, 4.5, -2.9)
O7: at (0.217, -1.375, 1.243); force (1.2, -1.6, 0.2)
O8: at (-1.410, 0.184, 1.516); force (-1.6, -0.5, 1.1)
C9: at (-1.853, -0.408, 2.666); force (3.7, -0.4, 2.0)
F10: at (-2.872, 0.314, 3.097); force (-0.8, 0.7, -0.8)
F11: at (-0.922, -0.423, 3.607); force (-1.1, -0.4, -1.4)
F12: at (-2.271, -1.646, 2.461); force (-0.5, -0.3, -0.2)
H13: at (2.819, -0.522, -2.970); force (-24.0, 8.4, 22.5)
H14: at (3.422, -2.058, -2.136); force (15.3, -0.1, -18.7)
H15: at (1.762, -1.736, -0.350); force (-41.7, -412.7, 484.5)
H16: at (1.081, 0.748, -2.070); force (21.8, -28.2, 0.8)
H17: at (-0.548, 2.558, -1.912); force (0.4, 0.2, -0.8)
H18: at (-2.503, 1.604, -0.871); force (-0.8, 1.0, -0.8)
H19: at (-0.974, 2.923, 0.434); force (0.1, 1.4, -0.3)

# COc1ccc(N2C[C@H]2S(C)(=O)=O)cc1

Energy above the relaxed shape: 476.1 kJ/mol

C1: at (4.651, -0.821, 1.797); force (-774.9, 362.3, -294.8)
O2: at (3.524, -1.849, 1.355); force (363.2, 175.1, 170.0)
C3: at (2.402, -1.244, 0.926); force (120.3, 298.9, 141.7)
C4: at (1.408, -2.100, 0.823); force (-245.0, -441.5, -39.3)
C5: at (0.109, -1.777, 0.359); force (149.6, -197.8, 59.5)
C6: at (-0.210, -0.504, 0.137); force (270.0, 244.7, 4.7)
N7: at (-1.482, -0.085, -0.223); force (-185.4, 80.1, -253.8)
C8: at (-2.137, -0.795, -1.398); force (435.3, 523.1, 160.1)
C9: at (-1.560, 0.626, -1.601); force (17.1, 131.4, 277.1)
S10: at (-2.467, 2.207, -1.492); force (-650.9, -877.1, 9.4)
C11: at (-3.855, 1.665, -0.211); force (-276.2, 322.4, -727.7)
O12: at (-1.797, 3.148, -0.834); force (528.2, 615.7, 381.2)
O13: at (-3.045, 2.432, -2.746); force (-68.7, 58.5, -212.1)
C14: at (0.886, 0.479, 0.347); force (-222.9, -12.3, 37.7)
C15: at (2.137, 0.203, 0.833); force (-580.0, -857.1, -223.4)
H16: at (5.476, -1.239, 2.099); force (398.6, -276.6, 127.3)
H17: at (4.696, -0.250, 0.806); force (78.4, -49.7, 160.2)
H18: at (4.223, -0.073, 2.614); force (71.0, -172.4, -154.0)
H19: at (1.639, -3.222, 1.108); force (-47.1, 236.9, -76.1)
H20: at (-0.529, -2.613, 0.178); force (-68.9, -14.1, 4.9)
H21: at (-3.113, -0.916, -1.371); force (-409.4, -73.9, 8.0)
H22: at (-1.462, -1.295, -1.933); force (178.0, -323.1, -175.2)
H23: at (-0.558, 1.003, -1.916); force (-51.7, -142.8, -53.3)
H24: at (-3.420, 1.320, 0.591); force (191.3, -114.8, 429.7)
H25: at (-4.536, 2.603, -0.281); force (142.3, -127.4, 100.9)
H26: at (-4.511, 0.931, -0.720); force (63.8, -1.6, 29.4)
H27: at (0.588, 1.508, 0.292); force (-7.5, 43.6, -26.8)
H28: at (2.807, 0.823, 0.979); force (581.5, 589.5, 134.5)

# NCCC[C@H](Br)CCl

Energy above the relaxed shape: 54.7 kJ/mol

N1: at (-1.098, -0.321, -2.379); force (3.4, 1.1, -0.9)
C2: at (-1.164, 0.864, -1.524); force (-2.2, 1.1, -1.4)
C3: at (-0.188, 0.742, -0.365); force (0.9, 1.5, 0.1)
C4: at (-0.465, -0.484, 0.493); force (40.5, 5.7, -11.8)
C5: at (0.373, -0.581, 1.754); force (101.1, -17.3, 86.0)
Br6: at (-0.152, 0.810, 3.041); force (-9.3, 5.7, 6.4)
C7: at (1.928, -0.426, 1.683); force (-442.1, 162.5, -798.0)
Cl8: at (2.497, -1.673, 0.468); force (9.6, 21.2, 62.3)
H9: at (-1.782, -0.259, -3.121); force (0.6, -0.5, -0.1)
H10: at (-0.190, -0.376, -2.825); force (-3.1, 0.4, 1.3)
H11: at (-2.179, 0.933, -1.130); force (0.4, -0.9, -0.3)
H12: at (-0.963, 1.798, -2.060); force (0.0, -0.8, 0.7)
H13: at (0.829, 0.692, -0.766); force (0.8, -1.3, 0.8)
H14: at (-0.250, 1.647, 0.242); force (-0.1, -0.7, 0.1)
H15: at (-1.517, -0.506, 0.778); force (3.5, 0.1, 7.9)
H16: at (-0.280, -1.384, -0.093); force (-1.0, 0.1, -0.1)
H17: at (0.167, -1.511, 2.277); force (-15.5, -0.9, 0.0)
H18: at (2.107, 0.549, 1.131); force (16.1, -105.0, 109.3)
H19: at (2.389, -0.525, 2.513); force (296.3, -72.0, 537.9)

# S[C@H]1C[C@@H]1S

Energy above the relaxed shape: 80.6 kJ/mol

S1: at (1.347, 1.349, -1.298); force (-8.0, -153.4, 138.2)
C2: at (0.522, -0.150, -0.511); force (138.4, 439.0, 226.2)
C3: at (0.750, -0.283, 1.004); force (5.8, 593.4, -128.6)
C4: at (-0.617, 0.051, 0.412); force (-17.6, 250.6, 81.3)
S5: at (-1.775, -1.207, 0.526); force (-131.4, -131.4, -9.5)
H6: at (0.409, 1.471, -2.187); force (-73.1, 26.7, -86.5)
H7: at (0.603, -0.995, -1.023); force (5.3, -317.3, -221.4)
H8: at (0.931, -1.159, 1.449); force (49.8, -315.2, 128.7)
H9: at (1.289, 0.651, 1.486); force (-113.4, -206.8, -97.1)
H10: at (-1.079, 1.102, 0.616); force (131.5, -180.5, -56.4)
H11: at (-2.433, -0.964, -0.629); force (12.9, -5.2, 25.0)

# C=C[C@H](CF)S/C=C\C#CC

Energy above the relaxed shape: 42.3 kJ/mol

C1: at (-3.586, 0.392, 0.187); force (-33.0, 92.5, 65.2)
C2: at (-2.562, 1.045, -0.361); force (-6.5, 244.5, 99.5)
C3: at (-1.519, 0.511, -1.274); force (-94.9, 26.0, -7.9)
C4: at (-1.784, -0.895, -1.693); force (158.8, -120.4, -140.9)
F5: at (-2.946, -1.050, -2.437); force (-5.0, 27.3, 38.9)
S6: at (0.144, 0.690, -0.615); force (48.4, -24.7, 67.8)
C7: at (-0.010, -0.171, 0.925); force (-190.1, -27.0, -9.3)
C8: at (1.000, -0.593, 1.692); force (114.7, 89.6, -59.0)
C9: at (2.349, -0.273, 1.316); force (315.4, 17.6, -70.2)
C10: at (3.536, -0.058, 0.980); force (-489.7, -119.0, 108.8)
C11: at (4.874, 0.179, 0.572); force (80.0, 137.3, -19.9)
H12: at (-4.307, 0.893, 0.886); force (85.0, -56.8, -86.1)
H13: at (-3.723, -0.633, -0.048); force (-38.2, -75.0, -0.8)
H14: at (-2.430, 2.153, -0.103); force (-17.2, -158.1, -38.1)
H15: at (-1.522, 1.143, -2.159); force (21.2, 9.7, -16.8)
H16: at (-0.946, -1.233, -2.373); force (-77.2, 27.3, 78.8)
H17: at (-1.800, -1.552, -0.829); force (-22.8, -19.0, 5.8)
H18: at (-1.064, -0.364, 1.252); force (101.8, 22.8, -37.5)
H19: at (0.840, -1.066, 2.640); force (-20.9, -17.7, 18.2)
H20: at (4.923, 0.539, -0.468); force (3.5, -14.9, 41.3)
H21: at (5.240, 0.970, 1.243); force (34.9, -15.8, -39.6)
H22: at (5.496, -0.685, 0.688); force (31.8, -46.0, 1.6)

# ClCC1=CC1

Energy above the relaxed shape: 222.4 kJ/mol

Cl1: at (-1.194, -2.155, 1.126); force (0.8, -289.2, 44.6)
C2: at (-1.027, -0.519, 0.971); force (-40.9, 513.7, 144.6)
C3: at (0.010, -0.055, 0.045); force (508.6, -80.7, -546.3)
C4: at (1.098, -0.358, -0.915); force (-625.1, 247.6, 537.8)
C5: at (0.570, 1.232, -0.629); force (268.1, -557.5, 341.1)
H6: at (-2.024, -0.100, 0.647); force (97.5, -20.6, 29.8)
H7: at (-0.775, 0.079, 2.002); force (-71.7, -168.8, -193.4)
H8: at (1.468, -1.194, -1.457); force (41.8, -11.2, -35.6)
H9: at (1.409, 1.607, -0.114); force (34.3, 135.5, 51.3)
H10: at (0.334, 1.599, -1.504); force (-213.3, 231.1, -373.6)

# [N-]=[N+]=N/C=C\CO

Energy above the relaxed shape: 484.2 kJ/mol

N1: at (-3.830, -0.708, -0.106); force (697.9, 67.8, -92.8)
N2: at (-2.595, -0.605, -0.165); force (-960.4, -138.4, 102.4)
N3: at (-1.415, -0.657, 0.052); force (84.4, -75.5, -12.8)
C4: at (-0.868, 0.583, 0.328); force (499.2, -204.7, -103.4)
C5: at (0.551, 0.543, 0.289); force (-698.2, 1166.8, 220.2)
C6: at (1.428, -0.406, 0.296); force (439.7, -723.0, -634.0)
O7: at (2.447, -0.143, -0.974); force (1242.4, -190.3, 2184.6)
H8: at (-1.598, 1.336, 0.360); force (2.1, 154.5, 26.1)
H9: at (1.032, 1.690, 0.510); force (-127.5, -303.9, -61.5)
H10: at (2.073, -0.553, 1.059); force (193.6, 3.0, 229.6)
H11: at (1.069, -1.408, -0.056); force (-14.4, 67.4, 80.6)
H12: at (2.032, -0.085, -1.593); force (-1358.9, 176.1, -1938.8)

# OC[C@H]1C[C@@H]2CCC[C@H]1C2

Energy above the relaxed shape: 201.6 kJ/mol

O1: at (1.377, 3.024, -0.468); force (658.7, 300.2, -7.6)
C2: at (0.228, 2.594, -0.140); force (-638.1, -348.2, 24.0)
C3: at (0.256, 1.149, 0.323); force (-297.4, -312.2, -15.3)
C4: at (-1.266, 0.509, 0.660); force (80.7, 294.6, 145.8)
C5: at (-1.436, -0.726, -0.135); force (-141.2, -146.1, -249.9)
C6: at (-0.841, -2.018, 0.456); force (101.8, 319.6, -39.3)
C7: at (0.593, -1.722, 0.893); force (115.6, -423.3, -120.1)
C8: at (1.495, -1.141, -0.213); force (-117.1, 365.4, 378.5)
C9: at (0.628, 0.083, -0.723); force (442.4, 98.8, -263.3)
C10: at (-0.624, -0.431, -1.421); force (-28.2, 246.8, 94.7)
H11: at (1.974, 3.099, 0.321); force (-83.0, -12.0, -119.4)
H12: at (-0.405, 3.147, 0.565); force (42.5, 46.0, 29.7)
H13: at (-0.407, 2.560, -1.059); force (32.3, 22.3, 34.0)
H14: at (0.842, 0.970, 1.189); force (74.3, 31.1, 90.7)
H15: at (-1.349, 0.366, 1.761); force (-9.3, 2.2, -67.0)
H16: at (-1.984, 1.337, 0.382); force (42.0, -101.0, 18.7)
H17: at (-2.502, -0.892, -0.476); force (83.6, 9.9, 80.2)
H18: at (-0.945, -2.786, -0.224); force (9.3, -154.5, -161.7)
H19: at (-1.398, -2.276, 1.271); force (-135.4, -76.0, 234.1)
H20: at (1.044, -2.726, 1.193); force (-44.9, 97.8, -8.3)
H21: at (0.516, -1.203, 1.795); force (39.6, 137.6, 110.2)
H22: at (2.503, -0.834, 0.233); force (-133.5, 4.9, -36.7)
H23: at (1.772, -1.757, -0.975); force (4.6, -196.3, -208.1)
H24: at (1.359, 0.605, -1.449); force (-117.0, -54.9, 52.4)
H25: at (-1.073, 0.505, -1.915); force (34.9, -158.2, 13.4)
H26: at (-0.447, -1.262, -2.095); force (-17.4, 5.4, -9.3)